## Conformers of CC(=O)[C@@H](CCC(C)(C)C)CC1CC1 (calculated, gas phase, atoms numbered as in the SMILES, hydrogens last, machine-learned potential, ±0.1 kcal/mol)

conformer,shape,relative energy (kcal/mol)
1,C1-C2-C4-C5 124°; C2-C4-C5-C6 -63°; C4-C5-C6-C7 -178°; C5-C6-C7-C8 -61°; C2-C4-C11-C12 64°,0.00
2,C1-C2-C4-C5 127°; C2-C4-C5-C6 -64°; C4-C5-C6-C7 -179°; C5-C6-C7-C8 -60°; C2-C4-C11-C12 59°,0.46
3,C1-C2-C4-C5 91°; C2-C4-C5-C6 -166°; C4-C5-C6-C7 -176°; C5-C6-C7-C8 64°; C2-C4-C11-C12 62°,1.17
4,C1-C2-C4-C5 -53°; C2-C4-C5-C6 -60°; C4-C5-C6-C7 179°; C5-C6-C7-C8 60°; C2-C4-C11-C12 56°,1.22
5,C1-C2-C4-C5 64°; C2-C4-C5-C6 56°; C4-C5-C6-C7 174°; C5-C6-C7-C8 176°; C2-C4-C11-C12 69°,1.40